Calculated positions (bohr), relaxed molecules. Atoms in no particular order

atom,x (bohr),y (bohr),z (bohr)
O1,2.167,3.222,2.061
C2,0.449,2.667,0.650
H3,0.444,5.515,4.475
H4,3.272,-7.969,-2.154
H5,-1.455,-4.803,-3.240
C6,2.274,-2.947,-3.090
C7,-3.143,4.845,3.234
H8,4.228,-3.588,-2.912
C9,1.734,-1.123,-1.003
C10,1.295,-7.535,-2.456
O11,-5.398,4.839,3.681
N12,-1.395,5.901,4.767
C13,-2.185,3.754,0.753
H14,2.053,-1.960,-4.883
H15,-0.033,-9.081,-2.362
H16,2.136,-1.748,0.925
H17,-2.240,5.269,-0.653
H18,-1.997,6.529,6.453
N19,0.800,1.050,-1.430
C20,0.535,-5.188,-2.942
H21,-3.543,2.348,0.122

Bonds of each atom but hydrogen, with their lengths:
O1: C2 2.291
C2: O1 2.291, C13 2.851, N19 2.658
C6: H8 2.064, C9 2.824, H14 2.059, C20 2.840
C7: O11 2.299, N12 2.554, C13 2.875
C9: C6 2.824, H16 2.066, N19 2.403
C10: H4 2.046, H15 2.040, C20 2.514
O11: C7 2.299
N12: H3 1.902, C7 2.554, H18 1.897
C13: C2 2.851, C7 2.875, H17 2.068, H21 2.054
N19: C2 2.658, C9 2.403
C20: H5 2.049, C6 2.840, C10 2.514

Double bonds: O1=C2, C7=O11, C9=N19, C10=C20

SMILES: C=CC/C=N/C(=O)CC(N)=O

Atoms in the order of the SMILES: C10, C20, C6, C9, N19, C2, O1, C13, C7, N12, O11


atom,x (bohr),y (bohr),z (bohr)
H1,1.904,2.703,-1.212
H2,-3.727,4.355,4.364
C3,2.049,-6.496,-2.430
C4,-0.104,-5.829,-2.763
C5,-2.486,0.934,0.938
C6,-2.717,-4.994,-3.085
C7,-1.076,3.236,1.512
C8,-0.745,7.065,4.026
F9,2.692,9.779,3.342
C10,1.454,7.650,2.748
H11,-0.110,-0.831,-1.787
C12,4.643,-7.348,-2.041
C13,-3.526,-3.088,-1.083
H14,-1.444,8.321,5.472
H15,4.693,-8.959,-0.767
O16,-5.493,-3.370,0.065
C17,1.157,3.906,0.259
H18,-2.932,-4.086,-4.929
H19,-4.246,0.667,1.955
H20,4.152,6.654,-0.087
C21,2.433,6.111,0.866
H22,5.791,-5.848,-1.224
C23,-1.840,-0.889,-0.701
C24,-1.999,4.850,3.387
H25,5.499,-7.911,-3.825
H26,-4.023,-6.578,-3.003

Bonds of each atom but hydrogen, with their lengths:
C3: C4 2.278, C12 2.758
C4: C3 2.278, C6 2.762
C5: C7 2.760, H19 2.050, C23 2.535
C6: C4 2.762, C13 2.880, H18 2.067, H26 2.055
C7: C5 2.760, C17 2.647, C24 2.641
C8: C10 2.610, H14 2.039, C24 2.624
F9: C10 2.533
C10: C8 2.610, F9 2.533, C21 2.621
C12: C3 2.758, H15 2.054, H22 2.058, H25 2.057
C13: C6 2.880, O16 2.295, C23 2.797
O16: C13 2.295
C17: H1 2.042, C7 2.647, C21 2.619
C21: C10 2.621, C17 2.619, H20 2.039
C23: C5 2.535, H11 2.043, C13 2.797
C24: H2 2.046, C7 2.641, C8 2.624

Double bonds: C5=C23, C13=O16
Triple bond: C3#C4
Aromatic bonds: C7:C17, C7:C24, C8:C10, C8:C24, C10:C21, C17:C21

SMILES: CC#CCC(=O)/C=C/c1ccc(F)cc1

Atoms in the order of the SMILES: C12, C3, C4, C6, C13, O16, C23, C5, C7, C24, C8, C10, F9, C21, C17


atom,x (bohr),y (bohr),z (bohr)
C1,-1.490,-1.326,-0.615
H2,0.622,-1.949,2.796
H3,-1.774,2.385,-2.303
C4,0.662,-0.689,1.176
O5,1.741,4.954,4.203
C6,-1.648,0.421,-2.880
O7,0.222,1.874,1.956
H8,2.484,-0.833,0.231
Cl9,1.111,0.121,-4.813
N10,2.088,2.798,3.609
O11,-1.280,-3.879,-1.336
H12,-3.249,-0.091,-4.055
H13,-3.276,-1.155,0.402
O14,3.748,1.364,4.209
H15,0.041,-3.991,-2.583

Bonds of each atom but hydrogen, with their lengths:
C1: C4 2.871, C6 2.865, O11 2.661, H13 2.062
C4: C1 2.871, H2 2.053, O7 2.715, H8 2.058
O5: N10 2.263
C6: C1 2.865, H3 2.051, Cl9 3.382, H12 2.051
O7: C4 2.715, N10 2.659
Cl9: C6 3.382
N10: O5 2.263, O7 2.659, O14 2.274
O11: C1 2.661, H15 1.820
O14: N10 2.274

Double bond: N10=O14

SMILES: O=[N+]([O-])OC[C@H](O)CCl

Atoms in the order of the SMILES: O14, N10, O5, O7, C4, C1, O11, C6, Cl9


atom,x (bohr),y (bohr),z (bohr)
C1,-4.212,2.683,-1.242
N2,3.809,0.061,-0.782
H3,2.323,2.027,2.289
H4,0.598,-3.385,1.206
O5,4.210,2.119,-1.723
H6,-5.261,1.045,-4.855
H7,-2.019,-2.712,-3.325
H8,-0.578,-1.479,3.683
C9,-4.208,0.946,-3.120
C10,-2.526,-1.018,-2.323
C11,-1.654,-0.320,-0.016
O12,4.201,-1.990,-1.748
C13,4.472,-1.046,3.598
N14,5.845,-1.929,5.049
O15,-2.660,1.949,0.675
H16,-5.165,4.453,-0.979
C17,0.180,-1.455,1.769
C18,2.651,0.051,1.838

Bonds of each atom but hydrogen, with their lengths:
C1: C9 2.558, O15 2.573, H16 2.027
N2: O5 2.298, O12 2.301, C18 2.865
O5: N2 2.298
C9: C1 2.558, H6 2.032, C10 2.706
C10: H7 2.032, C9 2.706, C11 2.563
C11: C10 2.563, O15 2.576, C17 2.800
O12: N2 2.301
C13: N14 2.184, C18 2.760
N14: C13 2.184
O15: C1 2.573, C11 2.576
C17: H4 2.053, H8 2.059, C11 2.800, C18 2.895
C18: N2 2.865, H3 2.053, C13 2.760, C17 2.895

Double bond: N2=O12
Triple bond: C13#N14
Aromatic bonds: C1:C9, C1:O15, C9:C10, C10:C11, C11:O15

SMILES: N#C[C@H](Cc1ccco1)[N+](=O)[O-]

Atoms in the order of the SMILES: N14, C13, C18, C17, C11, C10, C9, C1, O15, N2, O12, O5


atom,x (bohr),y (bohr),z (bohr)
C1,-2.987,2.011,2.514
C2,0.785,-2.331,-2.471
H3,4.772,1.726,-2.886
C4,-4.392,0.083,1.651
H5,0.886,5.938,-1.964
C6,1.101,-0.493,-0.623
C7,-0.091,2.074,-0.903
C8,1.981,-4.651,-2.174
H9,-0.376,-1.977,-4.116
C10,3.712,-3.454,1.574
H11,-1.749,1.925,-2.133
C12,2.608,-1.076,1.449
C13,3.959,3.600,-2.869
H14,-3.475,2.953,4.263
N15,3.429,-5.235,-0.194
H16,-6.917,0.443,4.867
O17,-0.922,3.058,1.487
H18,-3.982,-0.971,-0.048
H19,4.889,-3.955,3.169
H20,2.908,0.291,2.937
C21,-6.600,-0.661,3.122
O22,-8.032,-2.351,2.536
C23,1.659,4.043,-1.959
H24,1.756,-6.111,-3.588
H25,5.082,5.122,-3.636

Bonds of each atom but hydrogen, with their lengths:
C1: C4 2.537, H14 2.046, O17 2.533
C2: C6 2.625, C8 2.627, H9 2.044
C4: C1 2.537, H18 2.041, C21 2.755
C6: C2 2.625, C7 2.844, C12 2.628
C7: C6 2.844, H11 2.070, O17 2.715, C23 2.838
C8: C2 2.627, N15 2.522, H24 2.045
C10: C12 2.625, N15 2.525, H19 2.045
C12: C6 2.628, C10 2.625, H20 2.043
C13: H3 2.043, C23 2.513, H25 2.041
N15: C8 2.522, C10 2.525
O17: C1 2.533, C7 2.715
C21: C4 2.755, H16 2.089, O22 2.291
O22: C21 2.291
C23: H5 2.047, C7 2.838, C13 2.513

Double bonds: C1=C4, C13=C23, C21=O22
Aromatic bonds: C2:C6, C2:C8, C6:C12, C8:N15, C10:C12, C10:N15

SMILES: C=C[C@H](O/C=C/C=O)c1ccncc1

Atoms in the order of the SMILES: C13, C23, C7, O17, C1, C4, C21, O22, C6, C2, C8, N15, C10, C12


atom,x (bohr),y (bohr),z (bohr)
H1,-0.133,-4.641,-3.028
H2,-1.059,-0.472,-2.696
H3,-0.026,-3.403,5.779
H4,-1.178,4.196,-4.402
H5,2.042,-0.055,-1.646
C6,0.068,0.148,-1.077
H7,2.936,6.751,-1.244
C8,1.741,6.349,-2.854
H9,2.015,7.477,-4.533
C10,-1.781,-2.523,5.152
N11,-1.347,-0.741,3.174
H12,-3.128,-3.980,4.591
F13,-2.795,-1.259,7.189
H14,0.675,3.527,1.092
C15,-0.488,2.912,-0.492
H16,2.957,-4.206,-1.770
H17,-2.448,3.077,0.119
C18,1.098,-5.013,-1.422
C19,-0.011,4.544,-2.752
C20,-0.456,-1.570,1.117
O21,0.038,-4.086,0.869
H22,1.276,-7.039,-1.166

Bonds of each atom but hydrogen, with their lengths:
C6: H2 2.068, H5 2.064, C15 2.879, C20 2.835
C8: H7 2.045, H9 2.041, C19 2.518
C10: H3 2.061, N11 2.697, H12 2.062, F13 2.603
N11: C10 2.697, C20 2.390
F13: C10 2.603
C15: C6 2.879, H14 2.059, H17 2.060, C19 2.828
C18: H1 2.057, H16 2.056, O21 2.689, H22 2.050
C19: H4 2.051, C8 2.518, C15 2.828
C20: C6 2.835, N11 2.390, O21 2.576
O21: C18 2.689, C20 2.576

Double bonds: C8=C19, N11=C20

SMILES: C=CCC/C(=N/CF)OC

Atoms in the order of the SMILES: C8, C19, C15, C6, C20, N11, C10, F13, O21, C18


atom,x (bohr),y (bohr),z (bohr)
H1,-2.424,-3.786,-8.251
O2,-3.824,-0.693,2.706
H3,-0.030,3.882,-2.065
C4,0.343,-3.032,-4.303
H5,0.143,2.120,9.813
C6,0.078,1.934,-2.681
C7,-1.049,1.239,-4.945
H8,-2.009,2.640,-6.083
H9,4.077,-0.281,1.783
H10,0.469,-4.972,-4.935
H11,-2.383,2.148,7.593
C12,-1.766,-0.024,3.025
H13,-3.399,-0.836,-8.688
H14,-0.994,-0.743,8.492
H15,2.448,-3.717,-0.923
C16,1.318,1.476,6.028
C17,1.464,-2.314,-2.041
C18,0.576,0.755,3.451
C19,-0.607,1.245,8.117
O20,3.460,2.215,6.423
N21,-1.966,-1.945,-8.111
C22,2.471,0.922,1.314
H23,3.186,2.855,1.250
C24,1.353,0.176,-1.191
C25,-0.936,-1.262,-5.781

Bonds of each atom but hydrogen, with their lengths:
O2: C12 2.187
C4: H10 2.044, C17 2.625, C25 2.637
C6: H3 2.046, C7 2.623, C24 2.634
C7: C6 2.623, H8 2.044, C25 2.639
C12: O2 2.187, C18 2.505
C16: C18 2.777, C19 2.850, O20 2.300
C17: C4 2.625, H15 2.046, C24 2.633
C18: C12 2.505, C16 2.777, C22 2.861
C19: H5 2.050, H11 2.060, H14 2.060, C16 2.850
O20: C16 2.300
N21: H1 1.902, H13 1.902, C25 2.637
C22: H9 2.061, C18 2.861, H23 2.062, C24 2.843
C24: C6 2.634, C17 2.633, C22 2.843
C25: C4 2.637, C7 2.639, N21 2.637

Double bonds: O2=C12, C12=C18, C16=O20
Aromatic bonds: C4:C17, C4:C25, C6:C7, C6:C24, C7:C25, C17:C24

SMILES: CC(=O)C(=C=O)Cc1ccc(N)cc1

Atoms in the order of the SMILES: C19, C16, O20, C18, C12, O2, C22, C24, C6, C7, C25, N21, C4, C17


atom,x (bohr),y (bohr),z (bohr)
C1,2.958,-3.750,2.477
C2,-2.374,2.732,-1.180
H3,2.979,-4.723,0.665
C4,-2.913,0.775,-3.155
H5,0.722,3.646,2.058
C6,2.910,-0.964,2.028
O7,0.805,-0.290,0.629
H8,1.246,-4.318,3.463
H9,-3.238,-1.114,-2.410
H10,-4.064,2.979,-0.012
H11,-2.079,4.547,-2.117
F12,-0.940,0.632,-4.804
F13,-4.981,1.429,-4.542
O14,4.458,0.534,2.692
B15,-0.110,2.130,0.632
H16,4.617,-4.246,3.571

Bonds of each atom but hydrogen, with their lengths:
C1: H3 2.057, C6 2.822, H8 2.056, H16 2.048
C2: C4 2.832, H10 2.069, H11 2.064, B15 2.962
C4: C2 2.832, H9 2.056, F12 2.575, F13 2.575
C6: C1 2.822, O7 2.616, O14 2.254
O7: C6 2.616, B15 2.587
F12: C4 2.575
F13: C4 2.575
O14: C6 2.254
B15: C2 2.962, H5 2.241, O7 2.587

Double bond: C6=O14

SMILES: CC(=O)OBCC(F)F

Atoms in the order of the SMILES: C1, C6, O14, O7, B15, C2, C4, F12, F13